**Calculated isomers (isolated molecules, 298.15 K)**

C12H13F3N2O3 (±0.04 eV)

isomer: ΔH relative to the lowest isomer listed (eV)
O=C(O[C@@H]1CCC[C@@H](C(F)(F)F)C1)c1cnc(O)cn1: 0.000
CCc1nc(C(F)(F)F)c(C(N)=O)cc1CC(=O)OC: 0.017
Nc1cc2c(cn1)[C@@H](CCO)C[C@H]2C(=O)OC(F)(F)F: 0.187

C12H10FNS (±0.03 eV)

CSc1cccnc1-c1ccc(F)cc1: 0.000
Fc1ccc(C/N=C/c2cccs2)cc1: 0.520
C=C[C@@H](S/C=C/F)c1ccc(C#N)cc1: 1.468

C14H14O2 (±0.011 eV)

COC/C=C/c1cccc(-c2ccco2)c1: 0.000
COC/C=C\c1cccc(-c2ccco2)c1: 0.044